Proton affinities (computed, gas phase, 298.15 K, ±0.5 kcal/mol)

O=[N+]([O-])c1cccc(NCCl)c1:

| ion formed | atom | proton affinity (kcal/mol) |
| --- | --- | --- |
| O=[N+]([O-])c1cccc([NH2+]CCl)c1 | N | 198.1 |

BrCCC1CO1:

| ion formed | atom | proton affinity (kcal/mol) |
| --- | --- | --- |
| BrCCC1C[OH+]1 | O | 195.9 |

CC(=O)c1c[nH]c(Cl)n1:

| ion formed | atom | proton affinity (kcal/mol) |
| --- | --- | --- |
| CC(=O)c1c[nH]c(Cl)[nH+]1 | N | 217.8 |